## Reaction enthalpies from bond strengths (computed, gas phase, 298.15 K, bond dissociation enthalpies in kcal/mol, ±0.5 kcal/mol)

C#CCCCCS + chlorine (ClCl) -> C#CCCCC(S)Cl + hydrogen chloride (Cl): ΔH -29.2 kcal/mol
  broken: C-H in C#CCCCCS 92.9, Cl-Cl in chlorine (ClCl) 57.8
  formed: C-Cl in C#CCCCC(S)Cl 76.9, H-Cl in hydrogen chloride (Cl) 103.0